Enthalpies of homolysis, computed (gas phase, 298.15 K, machine-learned potential, ±0.5 kcal/mol)

C=Cc1ccncc1O

bond	radicals formed	enthalpy of homolysis (kcal/mol)
O-H	C=Cc1ccncc1[O] + [H]	85.6
C-H	C=[C]c1ccncc1O + [H]	101.9
C-H	C=Cc1ccn[c]c1O + [H]	106.1
C-H	C=Cc1c[c]ncc1O + [H]	108.6
C-O	C=Cc1[c]cncc1 + [OH]	110.5
C-H	[CH]=Cc1ccncc1O + [H]	110.9
C-H	C=Cc1[c]cncc1O + [H]	112.5
C-C	[CH]=C + Oc1[c]ccnc1	116.2

CC#CC1C=C(CO)C1

bond	radicals formed	enthalpy of homolysis (kcal/mol)
C-O	[CH2]C1=CC(C#CC)C1 + [OH]	78.7
C-H	CC#CC1C=C([CH]O)C1 + [H]	80.2
C-H	CC#C[C]1C=C(CO)C1 + [H]	81.7
C-H	[CH2]C#CC1C=C(CO)C1 + [H]	90.6
C-H	CC#CC1[CH]C(CO)=C1 + [H]	92.3
C-C	CC#CC1C=[C]C1 + [CH2]O	100.3
O-H	CC#CC1C=C(C[O])C1 + [H]	105.9
C-H	CC#CC1[C]=C(CO)C1 + [H]	112.2
C-C	[C]#CC + OCC1=C[CH]C1	115.4
C-C	[CH3] + [C]#CC1C=C(CO)C1	125.3

NC(=O)CB(O)O

bond	radicals formed	enthalpy of homolysis (kcal/mol)
C-C	N[C]=O + [CH2]B(O)O	89.5
C-H	NC(=O)[CH]B(O)O + [H]	94.0
C-N	[NH2] + O=[C]CB(O)O	101.6
C-B	[CH2]C(N)=O + O[B]O	106.9
N-H	[NH]C(=O)CB(O)O + [H]	114.0
O-H	NC(=O)CB([O])O + [H]	121.9
B-O	NC(=O)C[B]O + [OH]	154.8

SN1CCN=N1

bond	radicals formed	enthalpy of homolysis (kcal/mol)
N-S	[SH] + C1CN=N[N]1	55.3
S-H	[S]N1CCN=N1 + [H]	71.1
C-H	SN1C[CH]N=N1 + [H]	82.7
C-H	SN1[CH]CN=N1 + [H]	91.4